Distorted molecules, calculated positions (bohr), displacements from the relaxed shape (bohr), forces (hartree/bohr, ±0.00018) and work on the way back, half of force times distance (hartree). Atoms in the order of the SMILES, hydrogens last

## O=C(/C=C/[SiH3])OCc1ccc(C(F)(F)F)cc1

28
positions, displacements, forces, work
O -2.657 1.884 -2.957 0.083 -0.012 0.031 -0.0001 0.0000 -0.0166 0.0003
C -0.691 1.115 -3.845 0.071 0.054 -0.094 0.0019 -0.0166 0.0256 0.0016
C -0.386 -0.939 -5.786 0.095 -0.094 0.003 -0.1766 0.0349 0.0021 0.0100
C -2.703 -1.799 -6.957 -0.192 -0.029 0.024 0.1294 -0.0089 0.0102 0.0122
Si -2.366 -4.235 -9.479 -0.069 -0.089 0.080 -0.0035 0.0186 -0.0120 0.0012
O 1.556 1.766 -2.796 0.039 0.002 0.072 -0.0039 -0.0160 -0.0224 0.0009
C 1.417 3.562 -0.813 -0.063 -0.047 0.049 0.1142 -0.0346 0.0300 0.0020
C 1.432 2.245 1.869 0.217 -0.121 0.194 -0.1215 0.0548 -0.1101 0.0272
C 3.489 1.490 2.921 0.130 0.002 -0.014 0.0122 -0.0467 0.1020 0.0000
C 3.194 0.277 5.413 0.047 -0.036 0.148 -0.0672 0.0317 -0.0657 0.0070
C 0.804 -0.100 6.479 0.035 -0.110 0.129 -0.0051 0.0420 -0.0595 0.0062
C 0.590 -1.374 8.955 0.001 -0.151 0.059 0.0155 0.1207 -0.0132 0.0095
F 1.779 0.207 10.685 0.125 -0.002 -0.011 -0.0159 0.0037 0.0076 0.0010
F -1.682 -1.742 9.637 0.115 -0.098 0.041 -0.0517 -0.0119 0.0225 0.0019
F 1.879 -3.283 9.020 0.086 0.167 0.080 0.0570 -0.1212 0.0048 0.0075
C -1.373 0.957 5.127 0.007 0.080 0.009 0.0315 -0.0313 0.0011 0.0011
C -1.139 1.912 2.689 0.012 -0.140 -0.091 0.0430 -0.0052 0.0595 0.0021
H 1.335 -1.424 -6.204 -0.094 -0.003 0.035 0.0924 -0.0346 -0.0266 0.0048
H -4.374 -0.993 -6.447 -0.044 0.057 -0.086 -0.0425 0.0231 0.0188 -0.0008
H 0.317 -4.817 -9.926 -0.068 -0.011 0.015 0.0009 -0.0010 0.0034 0.0000
H -3.794 -6.477 -8.822 -0.047 -0.051 0.055 -0.0045 -0.0086 0.0001 -0.0003
H -3.351 -3.037 -11.869 0.005 0.056 0.044 0.0011 -0.0077 0.0073 0.0001
H 3.332 4.558 -1.050 0.044 -0.012 -0.030 -0.0291 -0.0078 0.0067 0.0007
H 0.008 4.755 -1.210 0.060 -0.180 -0.008 -0.0567 0.0454 -0.0022 0.0058
H 5.224 1.800 2.090 0.022 0.068 0.006 0.0367 0.0034 -0.0115 -0.0005
H 4.796 -0.341 6.135 -0.013 0.022 -0.106 0.0682 -0.0313 0.0442 0.0031
H -3.149 0.576 5.952 0.066 -0.059 -0.025 -0.0191 0.0029 0.0069 0.0008
H -2.734 2.690 1.760 0.080 -0.021 -0.034 -0.0065 0.0021 -0.0130 0.0001

Sum of the work: 0.1054 hartree. Energy above the relaxed shape: 0.1024 hartree

## C#CC/C=C/[C@@H]1C[C@@H]1C(C)C

27
positions, displacements, forces, work
C 5.710 4.753 -1.453 0.000 0.000 0.000 0.0002 -0.0003 0.0000 0.0000
C 6.099 2.509 -1.499 0.000 0.000 0.000 0.0001 0.0005 0.0000 0.0000
C 6.544 -0.214 -1.554 0.000 0.000 0.000 -0.0011 0.0006 -0.0002 0.0000
C 4.175 -1.791 -1.544 0.000 0.000 0.000 -0.0030 -0.0027 -0.0002 0.0000
C 1.823 -0.886 -1.528 0.000 0.000 0.000 0.0126 0.0291 0.0008 0.0000
C -0.487 -2.288 -1.525 -0.038 0.201 0.009 0.0222 -0.1124 -0.0052 0.0117
C -2.809 -1.594 -2.885 0.000 0.000 0.000 -0.0131 0.0186 -0.0108 0.0000
C -2.790 -1.752 -0.063 0.000 0.000 0.000 -0.0116 0.0165 0.0125 0.0000
C -2.885 0.604 1.541 0.000 0.000 0.000 -0.0065 0.0012 -0.0002 0.0000
C -5.621 1.422 1.929 0.000 0.000 0.000 0.0004 0.0013 0.0011 0.0000
C -1.559 0.167 4.060 0.000 0.000 0.000 -0.0001 -0.0003 -0.0007 0.0000
H 5.389 6.732 -1.414 0.000 0.000 0.000 0.0000 0.0000 0.0000 0.0000
H 7.714 -0.728 0.067 0.000 0.000 0.000 0.0000 -0.0002 0.0003 0.0000
H 7.666 -0.670 -3.226 0.000 0.000 0.000 -0.0001 -0.0002 -0.0001 0.0000
H 4.479 -3.817 -1.561 0.000 0.000 0.000 -0.0003 -0.0006 0.0001 0.0000
H 1.557 1.146 -1.524 0.000 0.000 0.000 0.0055 0.0034 -0.0001 0.0000
H -0.075 -4.497 -1.638 0.000 0.000 0.000 -0.0076 0.0469 0.0025 0.0000
H -3.876 -2.962 -3.959 0.000 0.000 0.000 0.0040 -0.0014 -0.0004 0.0000
H -2.726 0.277 -3.707 0.000 0.000 0.000 -0.0059 0.0014 0.0002 0.0000
H -3.807 -3.336 0.748 0.000 0.000 0.000 0.0039 -0.0014 0.0001 0.0000
H -1.904 2.118 0.537 0.000 0.000 0.000 0.0002 0.0002 -0.0002 0.0000
H -6.676 -0.042 2.929 0.000 0.000 0.000 0.0001 -0.0001 0.0000 0.0000
H -6.556 1.761 0.126 0.000 0.000 0.000 0.0001 -0.0001 -0.0001 0.0000
H -5.724 3.150 3.047 0.000 0.000 0.000 -0.0004 -0.0001 0.0001 0.0000
H -2.474 -1.368 5.089 0.000 0.000 0.000 -0.0001 -0.0001 0.0003 0.0000
H -1.631 1.854 5.240 0.000 0.000 0.000 0.0000 0.0001 -0.0001 0.0000
H 0.414 -0.344 3.772 0.000 0.000 0.000 0.0004 -0.0001 0.0002 0.0000

Sum of the work: 0.0117 hartree. Energy above the relaxed shape: 0.0125 hartree

## Cc1ccc([C@@H]2C(=O)N[C@@H]2C=O)cc1

25
positions, displacements, forces, work
C 1.629 -7.138 1.524 0.000 0.000 0.000 0.0002 0.0001 0.0005 0.0000
C 1.373 -4.376 0.919 0.000 0.000 0.000 -0.0002 0.0000 0.0000 0.0000
C -0.241 -2.830 2.315 0.000 0.000 0.000 0.0002 0.0007 -0.0004 0.0000
C -0.439 -0.261 1.810 0.000 0.000 0.000 -0.0003 -0.0009 0.0007 0.0000
C 0.976 0.831 -0.127 0.000 0.000 0.000 0.0004 0.0005 -0.0008 0.0000
C 0.715 3.572 -0.770 0.000 0.000 0.000 0.0012 0.0027 -0.0009 0.0000
C -0.148 5.393 1.346 0.000 0.000 0.000 0.0009 -0.0024 -0.0002 0.0000
O 0.537 5.846 3.456 0.000 0.000 0.000 -0.0002 0.0007 -0.0002 0.0000
N -2.099 6.302 -0.110 0.000 0.000 0.000 -0.0079 -0.0070 -0.0036 0.0000
C -1.764 4.476 -2.135 0.000 0.000 0.000 -0.0016 -0.0261 -0.0169 0.0000
C -3.770 2.330 -2.494 0.040 -0.180 -0.168 -0.0653 0.1369 0.1501 0.0262
O -5.719 2.571 -1.079 0.000 0.000 0.000 0.0579 -0.0251 -0.0569 0.0000
C 2.598 -0.706 -1.524 0.000 0.000 0.000 -0.0008 -0.0005 0.0005 0.0000
C 2.788 -3.275 -1.010 0.000 0.000 0.000 0.0001 0.0005 0.0000 0.0000
H 3.063 -7.435 2.974 0.000 0.000 0.000 -0.0001 0.0000 -0.0001 0.0000
H 2.187 -8.214 -0.136 0.000 0.000 0.000 0.0000 -0.0002 -0.0004 0.0000
H -0.142 -7.908 2.232 0.000 0.000 0.000 -0.0002 -0.0001 0.0000 0.0000
H -1.356 -3.643 3.824 0.000 0.000 0.000 -0.0002 -0.0002 0.0003 0.0000
H -1.688 0.897 2.941 0.000 0.000 0.000 0.0000 -0.0001 -0.0002 0.0000
H 2.397 4.270 -1.729 0.000 0.000 0.000 0.0004 -0.0002 0.0007 0.0000
H -3.713 7.134 0.466 0.000 0.000 0.000 0.0000 -0.0003 0.0002 0.0000
H -1.450 5.302 -3.999 0.000 0.000 0.000 0.0019 0.0033 0.0004 0.0000
H -3.468 0.997 -3.720 0.000 0.000 0.000 0.0129 -0.0825 -0.0724 0.0000
H 3.722 0.114 -3.023 0.000 0.000 0.000 0.0003 0.0002 -0.0003 0.0000
H 4.058 -4.435 -2.116 0.000 0.000 0.000 0.0001 -0.0002 -0.0002 0.0000

Sum of the work: 0.0262 hartree. Energy above the relaxed shape: 0.0247 hartree

## COC(=O)c1ccc(C(F)F)[nH]1

19
positions, displacements, forces, work
C -6.885 1.724 -0.270 0.083 -0.124 0.262 -0.2456 0.2675 -0.0975 0.0395
O -5.318 0.433 0.354 -0.526 0.071 0.259 0.3826 -0.3097 0.1168 0.0965
C -2.191 1.131 -0.321 0.401 -0.301 0.219 -0.3440 0.3338 -0.1306 0.1335
O -2.315 3.609 -1.672 0.079 0.133 -0.127 0.0149 -0.1344 0.0771 0.0132
C -0.282 -0.037 -0.159 0.146 0.114 -0.270 0.1408 -0.2203 0.1043 0.0164
C -0.205 -2.389 1.348 0.003 0.105 0.111 -0.0259 -0.0477 -0.0179 0.0035
C 2.423 -2.985 1.511 0.025 0.066 0.150 -0.0400 -0.0595 0.0103 0.0017
C 3.556 -1.113 0.249 -0.113 -0.082 -0.057 0.1052 0.0496 -0.0268 0.0072
C 6.437 -0.602 -0.366 0.023 0.045 -0.322 -0.0457 -0.0755 0.1191 0.0214
F 7.251 1.468 0.590 0.062 -0.056 -0.514 0.0091 0.0812 0.0539 0.0158
F 6.956 -0.405 -2.604 -0.039 -0.035 -0.068 0.0125 -0.0093 -0.1541 -0.0052
N 2.022 0.721 -0.544 0.084 0.011 -0.098 -0.0228 -0.2367 0.1030 0.0073
H -8.657 0.893 0.074 -0.079 0.166 0.022 -0.0349 -0.0169 0.0192 -0.0002
H -7.200 2.005 -2.289 -0.178 -0.204 0.263 0.0092 0.0215 -0.0143 0.0049
H -6.752 3.432 0.967 0.169 -0.205 0.492 -0.0234 0.0214 -0.0230 0.0098
H -1.945 -4.047 1.737 -0.188 -0.410 -0.146 0.0536 0.0657 -0.0103 0.0178
H 3.153 -4.941 2.032 -0.114 -0.218 -0.097 -0.0053 0.0388 -0.0033 0.0038
H 7.557 -2.044 0.568 0.047 0.167 -0.144 -0.0012 -0.0163 -0.0020 0.0012
H 2.290 2.107 -1.237 0.011 -0.282 0.032 0.0608 0.2469 -0.1239 0.0365

Sum of the work: 0.4248 hartree. Energy above the relaxed shape: 0.4181 hartree